Calculated conformers (isolated molecules, atoms numbered as in the SMILES, hydrogens last, machine-learned potential, ±0.4 kJ/mol):

**CS[C@@H]1C[C@H]1OC(F)(F)F**

| conformer | shape | energy above the lowest (kJ/mol) |
| --- | --- | --- |
| 1 | C1-S2-C3-C4 146°; C4-C5-O6-C7 154°; C5-O6-C7-F8 -65° | 0.00 |
| 2 | C1-S2-C3-C4 146°; C4-C5-O6-C7 -86°; C5-O6-C7-F8 -56° | 3.45 |
| 3 | C1-S2-C3-C4 -71°; C4-C5-O6-C7 157°; C5-O6-C7-F8 58° | 3.81 |
| 4 | C1-S2-C3-C4 -72°; C4-C5-O6-C7 -86°; C5-O6-C7-F8 -56° | 4.90 |

**CC(=O)NCOC(=O)c1cccc(C(C)(C)C)c1**

| conformer | shape | energy above the lowest (kJ/mol) |
| --- | --- | --- |
| 1 | C1-C2-N4-C5 -176°; C2-N4-C5-O6 89°; N4-C5-O6-C7 68°; C5-O6-C7-O8 0°; O6-C7-C9-C10 -179° | 0.00 |
| 2 | C1-C2-N4-C5 172°; C2-N4-C5-O6 -89°; N4-C5-O6-C7 -70°; C5-O6-C7-O8 1°; O6-C7-C9-C10 -5° | 0.11 |
| 3 | C1-C2-N4-C5 -174°; C2-N4-C5-O6 91°; N4-C5-O6-C7 70°; C5-O6-C7-O8 -1°; O6-C7-C9-C10 -177° | 0.11 |
| 4 | C1-C2-N4-C5 174°; C2-N4-C5-O6 -90°; N4-C5-O6-C7 -68°; C5-O6-C7-O8 0°; O6-C7-C9-C10 176° | 0.28 |
| 5 | C1-C2-N4-C5 -171°; C2-N4-C5-O6 84°; N4-C5-O6-C7 171°; C5-O6-C7-O8 -3°; O6-C7-C9-C10 -7° | 12.87 |

**Cc1cccc2cc(C(N)=O)[nH]c12**

| conformer | shape | energy above the lowest (kJ/mol) |
| --- | --- | --- |
| 1 | C7-C8-C9-N10 0°; C8-C9-N10-H21 -176° | 0.00 |
| 2 | C7-C8-C9-N10 -161°; C8-C9-N10-H21 32° | 18.49 |